**Effects of one substituent, computed (isolated molecules, 298.15 K, ±0.5 kcal/mol)**

**Bond dissociation enthalpy**

substituent	molecule	product	bond dissociation enthalpy (kcal/mol)
dimethylamino	CN(C)CCCCN	[CH2]CN(C)C + [CH2]CN	89.1
methoxy	COCCCCN	[CH2]COC + [CH2]CN	90.0
acetoxy	CC(=O)OCCCCN	[CH2]COC(C)=O + [CH2]CN	90.6
hydroxymethyl	NCCCCCO	[CH2]CN + [CH2]CCO	90.7
hydroxy	NCCCCO	[CH2]CN + [CH2]CO	92.6

**Deprotonation enthalpy**

substituent	molecule	product	deprotonation enthalpy (kcal/mol)
carboxymethyl	COC(=O)CC(=O)CC(=O)O	COC(=O)[CH-]C(=O)CC(=O)O	323.0
chloro	COC(=O)CC(=O)Cl	COC(=O)[CH-]C(=O)Cl	329.8
cyanomethyl	COC(=O)CC(=O)CC#N	COC(=O)[CH-]C(=O)CC#N	330.4
H	COC(=O)CC=O	COC(=O)[CH-]C=O	338.7
phenyl	COC(=O)CC(=O)c1ccccc1	COC(=O)[CH-]C(=O)c1ccccc1	342.3

substituent	molecule	product	deprotonation enthalpy (kcal/mol)
nitro	CCC(N)C[N+](=O)[O-]	CCC(N)[CH-][N+](=O)[O-]	351.4
formyl	CCC(N)CC=O	CCC(N)[CH-]C=O	360.8
carboxy	CCC(N)CC(=O)O	CCC(N)[CH-]C(=O)O	364.7
methylsulfonyl	CCC(N)CS(C)(=O)=O	CCC(N)[CH-]S(C)(=O)=O	365.1
carbamoyl	CCC(N)CC(N)=O	CCC(N)[CH-]C(N)=O	372.7